**Conformers (computed, isolated molecules, atoms numbered as in the SMILES, hydrogens last, ±0.4 kJ/mol)**

**O=S(=O)([C@H]1CCCN1)[C@@H]1CO1**

conformer	shape	relative energy (kJ/mol)
1	O1-S2-C4-C5 -177°; O1-S2-C9-C10 -107°	0.0
2	O1-S2-C4-C5 64°; O1-S2-C9-C10 -111°; hydrogen bond N8-H···O11 2.29 Å	1.2
3	O1-S2-C4-C5 68°; O1-S2-C9-C10 -110°	2.5
4	O1-S2-C4-C5 -34°; O1-S2-C9-C10 -115°	4.0
5	O1-S2-C4-C5 -172°; O1-S2-C9-C10 -107°	6.5

**c1nonc1/N=N/[C@H]1CCCCNC1**

conformer	shape	relative energy (kJ/mol)
1	N4-C5-N6-N7 178°; N6-N7-C8-C9 104°	0.0
2	N4-C5-N6-N7 176°; N6-N7-C8-C9 108°	2.0
3	N4-C5-N6-N7 179°; N6-N7-C8-C9 131°	3.3
4	N4-C5-N6-N7 -180°; N6-N7-C8-C9 -62°	5.2
5	N4-C5-N6-N7 -177°; N6-N7-C8-C9 127°	6.1

**CC(C)(C)[C@H]1CNCSC[C@@H](C(C)(C)CCN[C@@H]2OCCS2)C1**

conformer	shape	relative energy (kJ/mol)
1	C1-C2-C5-C6 40°; C10-C11-C12-C13 67°; C11-C12-C15-C16 -158°; C12-C15-C16-N17 -63°; C15-C16-N17-C18 178°	0.0
2	C1-C2-C5-C6 158°; C10-C11-C12-C13 -174°; C11-C12-C15-C16 -50°; C12-C15-C16-N17 177°; C15-C16-N17-C18 71°	2.7
3	C1-C2-C5-C6 41°; C10-C11-C12-C13 -60°; C11-C12-C15-C16 171°; C12-C15-C16-N17 -175°; C15-C16-N17-C18 108°	3.0
4	C1-C2-C5-C6 51°; C10-C11-C12-C13 -48°; C11-C12-C15-C16 -157°; C12-C15-C16-N17 -64°; C15-C16-N17-C18 178°	5.5
5	C1-C2-C5-C6 -72°; C10-C11-C12-C13 64°; C11-C12-C15-C16 -61°; C12-C15-C16-N17 78°; C15-C16-N17-C18 82°	6.1

**NCC(=O)Cl**

conformer	shape	relative energy (kJ/mol)
1	H6-N1-C2-C3 -59°; N1-C2-C3-O4 1°	0.0
2	H6-N1-C2-C3 -47°; N1-C2-C3-O4 13°	8.6
3	H6-N1-C2-C3 -71°; N1-C2-C3-O4 -130°	13.5